Calculated bonds broken and formed (isolated molecules, 298.15 K, bond dissociation enthalpies in kcal/mol, machine-learned potential, ±0.5 kcal/mol):

OCn1cccn1 + chloromethane, CCl → methanol, CO + ClCn1cccn1: ΔH 6.7 kcal/mol
  broken: O-C in OCn1cccn1 91.3, C-Cl in chloromethane, CCl 83.6
  formed: O-C in methanol, CO 91.8, C-Cl in ClCn1cccn1 76.4